Calculated tautomeric equilibria (gas phase, 298.15 K, from a machine-learned potential, ±0.02 eV)

tautomer A: tautomer B; ΔH (A to B) (eV); ΔG (A to B) (eV); B at equilibrium (%)
C=C(O)N=CC(N)=O: CC(=O)N=CC(N)=O; -0.564; -0.602; >99
C=C(O)N=CC(=N)O: CC(=O)N=CC(N)=O; -1.016; -1.086; >99
CC(=O)N=CC(=N)O: CC(=O)N=CC(N)=O; -0.551; -0.570; >99
NCc1cccc(C(O)=NCCl)c1: NCc1cccc(C(=O)NCCl)c1; -0.545; -0.554; >99
C#CC1=CC=CC(=C(C)C)N1: C#Cc1cccc(C(C)C)n1; -0.933; -0.881; >99
C=C(O)Oc1ccc(CC)c(Cl)c1: CCc1ccc(OC(C)=O)cc1Cl; -1.057; -1.078; >99
N=C1C=CCc2ccc(C=O)cc21: Nc1cccc2ccc(C=O)cc12; -0.730; -0.714; >99
N=C1C=CC=c2ccc(=CO)cc21: Nc1cccc2ccc(C=O)cc12; -1.561; -1.560; >99
N=C1C=CC=C2C=CC(C=O)C=C12: Nc1cccc2ccc(C=O)cc12; -1.900; -1.864; >99
OC1=CC(Br)CCN1F: O=C1CC(Br)CCN1F; -0.547; -0.537; >99
CC(=O)OC=C(O)N(C)CO: CC(=O)OCC(=O)N(C)CO; -1.034; -1.002; >99
C=C(O)OCC(=O)N(C)CO: CC(=O)OCC(=O)N(C)CO; -1.164; -1.184; >99
C=C(O)OC=C(O)N(C)CO: CC(=O)OCC(=O)N(C)CO; -2.125; -2.125; >99
CC(CCl)=C(O)OO: CC(CCl)C(=O)OO; -1.035; -0.992; >99